**Computed bond lengths and angles (isolated molecules, atoms numbered as in the SMILES, hydrogens last)**

CCc1cccc(C(=O)OCC2CC2)c1:

bond	length (Å)
C1-C2	1.528
C2-C3	1.504
C3:C4	1.396
C4:C5	1.390
C5:C6	1.389
C6:C7	1.394
C7-C8	1.488
C8=O9	1.208
C8-O10	1.343
O10-C11	1.442
C11-C12	1.494
C12-C13	1.502
C13-C14	1.502
C7:C15	1.394
C15:C3	1.391
C14-C12	1.504
C1-H16	1.090
C1-H17	1.090
C1-H18	1.089
C2-H19	1.091
C2-H20	1.091
C4-H21	1.083
C5-H22	1.081
C6-H23	1.079
C11-H24	1.088
C11-H25	1.088
C12-H26	1.081
C13-H27	1.079
C13-H28	1.079
C14-H29	1.079
C14-H30	1.080
C15-H31	1.082

angle	value (degrees)
C1-C2-C3	111.7
C2-C3-C4	120.8
C2-C3-C15	120.8
C4-C3-C15	118.4
C3-C4-C5	121.0
C4-C5-C6	120.2
C5-C6-C7	119.3
C6-C7-C8	122.1
C6-C7-C15	120.2
C8-C7-C15	117.8
C7-C8-O9	123.8
C7-C8-O10	112.1
O9-C8-O10	124.1
C8-O10-C11	116.3

CCOc1cc(Cc2cccs2)cnc1Br:

bond	length (Å)
C1-C2	1.507
C2-O3	1.425
O3-C4	1.346
C4:C5	1.386
C5:C6	1.397
C6-C7	1.510
C7-C8	1.498
C8:C9	1.367
C9:C10	1.424
C10:C11	1.364
C11:S12	1.713
C6:C13	1.383
C13:N14	1.342
N14:C15	1.308
C15-Br16	1.890
C15:C4	1.409
S12:C8	1.722
C1-H17	1.087
C1-H18	1.088
C1-H19	1.089
C2-H20	1.093
C2-H21	1.093
C5-H22	1.081
C7-H23	1.091
C7-H24	1.092
C9-H25	1.080
C10-H26	1.079
C11-H27	1.077
C13-H28	1.082

angle	value (degrees)
C1-C2-O3	107.2
C2-O3-C4	117.0
O3-C4-C5	125.2
O3-C4-C15	117.8
C5-C4-C15	117.0
C4-C5-C6	119.6
C5-C6-C7	120.7
C5-C6-C13	118.1
C7-C6-C13	121.2
C6-C7-C8	113.5
C7-C8-C9	127.8
C7-C8-S12	121.5
C9-C8-S12	110.7
C8-C9-C10	113.1

C[C@](O)(C#N)CS:

bond	length (Å)
C1-C2	1.518
C2-O3	1.406
C2-C4	1.487
C4#N5	1.157
C2-C6	1.533
C6-S7	1.809
C1-H8	1.087
C1-H9	1.088
C1-H10	1.088
O3-H11	0.966
C6-H12	1.089
C6-H13	1.088
S7-H14	1.339

angle	value (degrees)
C1-C2-O3	107.2
C1-C2-C4	109.6
C1-C2-C6	110.7
O3-C2-C4	110.2
O3-C2-C6	111.1
C4-C2-C6	108.0
C2-C4-N5	177.6
C2-C6-S7	113.2

CCCCCC#N:

bond	length (Å)
C1-C2	1.521
C2-C3	1.522
C3-C4	1.521
C4-C5	1.530
C5-C6	1.463
C6#N7	1.156
C1-H8	1.090
C1-H9	1.089
C1-H10	1.090
C2-H11	1.093
C2-H12	1.093
C3-H13	1.093
C3-H14	1.094
C4-H15	1.091
C4-H16	1.091
C5-H17	1.089
C5-H18	1.090

angle	value (degrees)
C1-C2-C3	112.2
C2-C3-C4	112.7
C3-C4-C5	112.9
C4-C5-C6	111.9
C5-C6-N7	178.6